Geometry (computed, gas phase, Å, at the energy minimum):

17
C6H9NO
H -1.8760 0.7391 0.2153
H -0.4466 -1.1071 1.7172
H -0.5402 -2.0442 -2.2543
H 0.1194 2.6980 0.3684
C 1.2326 -0.2777 0.6050
H -1.0429 1.1480 1.7092
C 1.4108 0.9663 0.1538
H -0.1296 1.7788 -1.1031
H 0.6440 -0.9311 -1.6467
C -0.2269 -0.6145 0.7723
H 2.0237 -0.9899 0.7941
H 2.3711 1.4075 -0.0731
C 0.1036 1.6877 -0.0392
N -0.2182 -1.4294 -1.5298
C -0.7894 -1.5396 -0.3006
O -1.7353 -2.2722 -0.0830
C -0.9002 0.7803 0.6944

Structure: NC(=O)[C@H]1C=CCC1

20
C7H9F2NO
H 2.1281 1.0708 -0.7998
H 2.7511 0.5517 1.4273
H -2.2216 0.2275 -1.7611
F -0.2804 -2.4311 -1.5671
C -1.2152 1.1106 -0.2104
C 0.2348 -0.8968 0.1180
H 0.1070 0.2857 -1.6949
H -3.1540 1.2510 -0.7518
C 1.6759 0.5711 1.2533
H 1.2122 1.1043 2.0842
C 0.0864 0.4225 -0.6132
F -1.8511 -1.9443 -0.1413
H -0.2273 -2.9908 0.3463
C -0.5020 -2.1260 -0.2542
O -1.3025 1.7677 0.8082
H 1.3179 -1.6179 1.8145
H 1.0927 2.2715 -0.0132
C 1.3068 1.2100 -0.0977
C 1.0898 -0.8058 1.1373
N -2.2488 0.9683 -1.0847

Structure: NC(=O)[C@H]1CCC=C1C(F)F

18
C6H9NOS
C -0.2568 1.5111 0.5374
H -1.3634 -0.4677 1.8186
C 0.3645 0.1100 0.6231
C 0.7105 -0.4520 -0.7468
H -0.2093 -1.8057 -2.1279
H 0.0817 3.3477 -0.2233
N 0.5185 2.4585 -0.0553
H -1.6130 -2.5224 -0.0262
O -1.3482 1.7656 1.0086
C -0.6521 -0.9181 1.1335
C -0.2242 -1.3109 -1.1674
C -1.3077 -1.4830 -0.1383
S 2.0813 0.0716 -1.7197
H -2.1953 -0.9086 -0.4133
H 1.2477 0.1834 1.2621
H -0.1148 -1.7166 1.6440
H 1.2768 2.1793 -0.6548
H 3.0039 -0.0424 -0.7543

Structure: NC(=O)[C@H]1CCC=C1S

25
C9H15N
H -0.1751 2.4973 -0.4798
C -0.7955 -0.4761 -0.1779
H -0.9154 -2.5875 0.6829
H -2.3708 0.8357 0.5592
H 2.1788 2.8123 -0.0172
H -1.1867 -1.2573 1.8272
C -2.7338 -1.3023 0.2765
C 1.9648 2.0073 -0.7270
H 3.6641 0.5222 -0.3404
H -2.9797 -1.9516 -0.5624
C -1.3049 -1.5753 0.7907
H -0.5486 -0.9201 -1.1471
C 1.6991 -0.1135 0.2506
H 0.0782 0.8361 1.2493
C 0.4671 1.6559 -0.7348
H -2.6210 0.4575 -1.1570
H 1.2006 -2.0047 0.7708
H -3.5484 -1.3278 0.9962
H 2.3078 2.3482 -1.7043
C -2.2396 0.0755 -0.2125
C 2.6011 0.7155 -0.2922
N 1.9261 -1.3204 0.9102
H 0.1869 1.3150 -1.7340
H 2.8356 -1.7163 0.7346
C 0.3092 0.4746 0.2382

Structure: NC1=CCC[C@H]1C1CCC1

16
C5H9NS
H 0.7001 2.4016 -0.7998
C -1.1862 0.6602 0.5377
H 1.8172 -0.1092 -1.9772
H -0.6664 -0.1599 2.5001
H -0.7872 1.5949 0.9315
H 1.1667 -1.6860 1.3440
C 0.5031 -0.9845 0.8583
S -0.0211 1.8179 -1.7659
H -1.1466 -0.1912 -1.4803
C 0.6584 -0.5305 -0.3932
C -0.7826 -0.4956 1.4695
H -1.5414 -1.2830 1.4742
H 2.4352 -1.3017 -0.9806
N 1.6043 -0.8683 -1.3472
C -0.4920 0.3555 -0.7952
H -2.2614 0.7796 0.4241

Structure: NC1=CCC[C@H]1S

18
C6H8F3N
H 2.3315 0.7224 0.5873
H -0.6560 -1.5337 -0.6312
H -2.1782 0.7530 0.3223
N -2.0938 -0.1898 -0.0366
C 0.3712 -0.1384 0.6164
C 1.4299 0.4476 0.0596
H 1.8314 -0.1319 -1.9537
H -0.7972 1.3289 -1.5459
H -0.5287 -0.0911 -2.5481
C -0.7127 -0.4675 -0.3963
F 1.4026 -0.3565 2.7188
H 1.5609 1.5917 -1.7814
C 0.2591 -0.5171 2.0485
H -2.4095 -0.8123 0.6953
C -0.2685 0.3757 -1.6019
F -0.6742 0.2071 2.6897
C 1.2377 0.6158 -1.4222
F -0.1054 -1.8039 2.1794

Structure: N[C@H]1CCC=C1C(F)(F)F